Calculated geometry (gas phase, Å, at the energy minimum)

32
C15H14ClNO
C -0.5459 -1.2078 0.6354
H -1.2584 1.4251 -3.0038
H 1.2670 0.2416 -2.8610
C -0.1140 1.1711 -1.4562
O -0.6416 1.9732 -2.5138
C 2.6246 2.3722 0.9115
H 2.1107 0.5095 -0.0067
H -2.1036 -4.6877 0.0726
H -0.3682 3.8339 -1.0436
H 3.4702 1.9742 1.4522
C -1.6697 -3.7095 0.2346
H -0.9416 0.8166 -0.8337
C -1.9021 -3.0423 1.4401
C 0.4792 -1.2914 -1.6764
C 1.8523 1.5555 0.0916
H -2.5665 -3.2627 3.3450
C 1.2274 4.2525 0.3235
C -0.8889 -3.1266 -0.7494
C 0.7645 2.0687 -0.6108
C -0.3272 -1.8550 -0.5859
C -1.3220 -1.7872 1.6291
H -2.7948 -4.6014 2.3844
H -1.4713 -1.2651 2.5656
H -0.7155 -3.6640 -1.6731
C 0.6124 -0.0052 -2.0328
H -0.0774 -0.2543 0.8359
N -2.7337 -3.5975 2.4112
C 0.4628 3.4252 -0.4887
Cl 3.2580 4.7427 2.0376
H 1.0142 -2.0235 -2.2723
C 2.3017 3.7158 1.0207
H 0.9975 5.3035 0.4174
SMILES: Nc1ccc(/C=C\[C@H](O)c2ccc(Cl)cc2)cc1

23
C9H10O2S2
H -2.5053 -4.3145 0.1145
C -1.3197 -1.5041 -1.2515
H 1.7688 0.6844 1.5179
C -0.2098 0.4744 -0.2613
H 0.3732 2.5302 2.3371
H -0.7442 0.2546 -2.3372
C -1.1315 -3.9552 -1.5086
C -1.1381 -0.0201 -1.3592
C -1.9769 -3.5993 -0.4964
C -2.0830 -2.1902 -0.3473
S 1.4360 0.7834 -0.8360
C 2.0858 2.7330 0.9838
S -0.4628 -2.5825 -2.2787
H 0.6929 4.2515 1.7616
H 2.4662 3.3906 0.2094
H -0.8746 -4.9448 -1.8455
H -2.6873 -1.6983 0.3997
C 1.0516 3.2378 1.8811
H -2.0943 0.4817 -1.2150
O -0.5612 0.6048 0.8841
H 3.2725 0.9851 0.6207
C 2.2239 1.2626 0.7160
O 2.4177 3.1351 2.3106
SMILES: O=C(Cc1cccs1)SC[C@H]1CO1

21
C6H12N2O
O -1.4001 -1.7013 -3.0975
H 0.5138 -0.3799 -4.0872
H -1.4400 1.4921 1.0724
H 0.5778 2.3806 1.8315
N 0.0423 0.3693 1.9609
N -0.5780 0.3015 -0.3768
C 0.6328 -0.9573 1.9642
H -2.0080 -1.1881 -0.6839
C -0.7902 -0.8517 -2.4817
H 1.6146 1.3128 0.8683
C -1.0265 0.4852 1.0064
H 1.3229 -1.0392 2.8020
H 1.1833 -1.1841 1.0415
H 0.1073 1.0026 -3.0291
C 0.3418 -0.0601 -3.0650
C 1.0538 1.4014 1.8058
C -1.1816 -0.5774 -1.0628
H 1.7527 1.3378 2.6382
H -1.8066 -0.2396 1.2645
H 1.2381 -0.2003 -2.4624
H -0.1503 -1.7043 2.0907
SMILES: CC(=O)/C=N/CN(C)C